Vibrations, computed (isolated molecules, harmonic)

C[C@H]1C[C@@H](Cl)CC[C@H]1Oc1ccccn1, C12H16ClNO:

Vibrational wavenumbers, cm⁻¹: 32, 50, 68, 146, 152, 179, 190, 216, 225, 260, 320, 370, 388, 414, 419, 446, 459, 527, 533, 622, 634, 676, 749, 778, 794, 812, 865, 879, 880, 899, 911, 959, 980, 993, 1004, 1006, 1006, 1017, 1062, 1076, 1105, 1120, 1123, 1145, 1160, 1168, 1206, 1221, 1264, 1286, 1292, 1310, 1317, 1336, 1340, 1364, 1372, 1374, 1392, 1401, 1404, 1414, 1470, 1487, 1492, 1501, 1504, 1511, 1513, 1620, 1648, 3012, 3035, 3037, 3048, 3053, 3068, 3085, 3100, 3106, 3110, 3111, 3123, 3179, 3193, 3215, 3220
Zero-point energy: 165.2 kcal/mol
Entropy at 298.15 K (vibrations below 60 cm^-1 counted as 60): 484.9 J/(mol K)
Rotational constants (GHz): 1.043, 0.279, 0.259

NCc1cncc(Cc2ccccc2)c1, C13H14N2:

Vibrational wavenumbers, cm⁻¹: 12, 16, 44, 53, 136, 174, 218, 252, 277, 298, 350, 406, 409, 450, 468, 504, 563, 606, 629, 637, 709, 727, 732, 780, 825, 852, 858, 898, 925, 935, 953, 967, 973, 987, 1005, 1018, 1020, 1047, 1050, 1069, 1098, 1168, 1173, 1177, 1184, 1198, 1199, 1230, 1262, 1286, 1313, 1325, 1343, 1361, 1367, 1427, 1471, 1483, 1485, 1495, 1518, 1533, 1623, 1634, 1645, 1654, 1660, 2998, 3040, 3061, 3086, 3152, 3155, 3168, 3171, 3179, 3186, 3195, 3207, 3501, 3591
Zero-point energy: 152.7 kcal/mol
Entropy at 298.15 K (vibrations below 60 cm^-1 counted as 60): 478.9 J/(mol K)
Rotational constants (GHz): 1.016, 0.348, 0.299

CC(C)(C/N=C\c1cccnc1)c1nocc1OC(F)(F)F, C14H14F3N3O2:

Vibrational wavenumbers, cm⁻¹: 18, 19, 41, 52, 64, 72, 85, 120, 149, 157, 171, 217, 232, 255, 271, 281, 296, 319, 358, 375, 387, 404, 440, 441, 468, 496, 529, 548, 571, 600, 617, 629, 635, 695, 697, 729, 747, 793, 801, 836, 854, 875, 907, 914, 920, 936, 947, 957, 966, 983, 1002, 1008, 1029, 1044, 1056, 1061, 1134, 1146, 1158, 1200, 1207, 1217, 1236, 1247, 1249, 1257, 1270, 1297, 1309, 1330, 1361, 1376, 1404, 1406, 1427, 1446, 1448, 1488, 1493, 1502, 1506, 1512, 1513, 1536, 1614, 1637, 1654, 1691, 3037, 3039, 3046, 3089, 3097, 3115, 3121, 3127, 3154, 3156, 3178, 3187, 3210, 3291
Zero-point energy: 170.4 kcal/mol
Entropy at 298.15 K (vibrations below 60 cm^-1 counted as 60): 602.3 J/(mol K)
Rotational constants (GHz): 0.362, 0.303, 0.232

CS(=O)(=O)c1cc(C(F)(F)F)nnc1C(F)(F)F, C7H4F6N2O2S:

Vibrational wavenumbers, cm⁻¹: 18, 47, 57, 79, 113, 118, 148, 171, 180, 216, 232, 250, 254, 299, 307, 362, 403, 430, 446, 453, 504, 514, 541, 552, 577, 595, 619, 685, 691, 731, 774, 783, 813, 876, 965, 981, 983, 1064, 1098, 1140, 1157, 1193, 1204, 1222, 1229, 1241, 1295, 1329, 1357, 1401, 1407, 1454, 1457, 1466, 1575, 1619, 3067, 3165, 3205, 3229
Zero-point energy: 77.7 kcal/mol
Entropy at 298.15 K (vibrations below 60 cm^-1 counted as 60): 538.1 J/(mol K)
Rotational constants (GHz): 0.586, 0.265, 0.204

CN(C(=O)CC(F)(F)F)[C@]1(N[C@H](C=O)c2nnno2)CCCCO1, C12H16F3N5O4:

Vibrational wavenumbers, cm⁻¹: 20, 26, 30, 38, 49, 76, 81, 101, 116, 124, 135, 146, 164, 172, 189, 214, 254, 262, 272, 304, 320, 327, 352, 377, 408, 417, 466, 474, 507, 527, 539, 542, 569, 582, 592, 615, 642, 686, 694, 715, 738, 759, 793, 824, 845, 859, 867, 893, 919, 950, 955, 958, 971, 976, 1015, 1051, 1062, 1071, 1081, 1088, 1102, 1111, 1146, 1153, 1177, 1182, 1195, 1202, 1229, 1241, 1255, 1275, 1282, 1295, 1300, 1321, 1334, 1374, 1376, 1385, 1388, 1395, 1427, 1432, 1441, 1449, 1475, 1483, 1488, 1492, 1498, 1501, 1518, 1535, 1546, 1602, 1695, 1791, 2965, 2993, 3036, 3042, 3052, 3070, 3075, 3092, 3102, 3110, 3115, 3133, 3145, 3168, 3204, 3540
Zero-point energy: 191.2 kcal/mol
Entropy at 298.15 K (vibrations below 60 cm^-1 counted as 60): 654.1 J/(mol K)
Rotational constants (GHz): 0.314, 0.207, 0.156

CN(C(=O)CC(F)(F)F)[C@]1(N[C@@H](C=O)c2nnno2)CCCCO1, C12H16F3N5O4:

Vibrational wavenumbers, cm⁻¹: 20, 25, 31, 34, 52, 69, 79, 95, 102, 124, 140, 144, 162, 190, 204, 241, 263, 272, 302, 311, 328, 344, 363, 378, 400, 421, 445, 468, 482, 511, 536, 538, 546, 585, 594, 628, 641, 661, 680, 716, 728, 758, 819, 837, 856, 866, 870, 900, 917, 952, 958, 968, 976, 998, 1023, 1043, 1065, 1070, 1087, 1092, 1100, 1116, 1136, 1157, 1173, 1180, 1194, 1201, 1233, 1241, 1248, 1272, 1284, 1303, 1312, 1328, 1338, 1373, 1377, 1386, 1396, 1398, 1413, 1426, 1443, 1444, 1476, 1483, 1489, 1496, 1498, 1508, 1511, 1532, 1538, 1589, 1699, 1785, 3008, 3027, 3040, 3046, 3047, 3052, 3076, 3093, 3102, 3108, 3122, 3123, 3145, 3167, 3215, 3525
Zero-point energy: 191.4 kcal/mol
Entropy at 298.15 K (vibrations below 60 cm^-1 counted as 60): 654.7 J/(mol K)
Rotational constants (GHz): 0.335, 0.159, 0.134